Geometry, computed (gas phase, Å, at the energy minimum):

36
C15H13N5O2S
C 0.6285 -1.3798 1.8766
N 2.6970 -0.9866 -2.0083
C -1.7880 2.1634 1.6404
C 2.1512 -1.6613 -1.0138
H -3.4350 0.8848 2.1521
H 1.4290 1.1460 1.3254
C -1.5898 -0.2018 2.0623
H -2.3980 3.0517 1.5584
H -0.5815 -2.5971 0.5964
C -2.3710 0.9433 1.9709
C 0.4530 -2.2552 0.6260
H 1.0621 -4.2601 0.0401
H 1.6032 -3.7913 1.6661
C 1.4267 -3.4391 0.6545
N -0.9575 3.9203 -1.3911
N -2.1238 3.4747 -1.3659
N -0.0853 3.0569 -2.0140
N -0.0099 -0.6942 -1.2717
C -0.4154 0.8367 -3.1109
H -1.3078 0.2704 -3.3692
C -0.2169 -0.1352 1.8277
S 3.0056 -2.8535 -0.0604
C 0.3624 1.0894 1.5067
H 2.2791 0.4122 -3.4714
C 1.8600 -0.1587 -2.6534
O -2.0984 2.2086 -2.0081
H 0.0694 1.1631 -4.0296
H 0.0382 3.1810 1.1513
H 0.2976 -1.6893 3.7673
O 0.2907 -2.2244 2.9702
C -0.4191 2.2362 1.4096
C -0.8315 2.0535 -2.3597
C 0.5209 -0.0358 -2.3181
H 1.6836 -1.0880 1.9387
C 0.8110 -1.4893 -0.6135
H -2.0402 -1.1515 2.3183

Structure: O[C@H](c1ccccc1)[C@@H]1CSc2ncc(Cc3nnno3)nc21

40
C15H21NOS2
C -0.3917 -0.8865 2.9331
C -0.7129 0.6584 -0.0289
H -0.4955 1.9976 -4.4674
C 2.0954 -0.8625 2.5408
H -2.0160 -1.7513 1.8973
H 0.5973 1.3267 -2.3555
H 2.0713 -1.9445 2.5310
C -0.6033 -1.1057 -1.8848
C -1.0687 0.2933 -1.4749
H -2.1630 0.3158 -1.5650
H 0.3275 0.4159 0.1850
C 3.3408 1.1910 2.3574
H 0.0719 1.8057 3.0057
H -0.8614 -3.1961 -1.4614
H -0.8425 -0.2551 -5.4799
C 3.2998 -0.1991 2.3372
H 4.2043 -0.7668 2.1703
S -0.1094 -2.3217 0.5760
C -0.5022 -0.1432 -4.4514
C 0.9712 1.2423 2.8020
O -1.3087 -0.1738 3.7351
N -1.5664 0.0190 0.9730
S -1.2109 -1.5356 -3.5468
H 0.5856 -0.2378 -4.4452
C 0.9175 -0.1492 2.7604
H 4.2764 1.7094 2.2019
H -0.1956 -1.8328 3.4405
H -0.8026 2.3399 -2.0600
C -1.0470 -2.2425 -0.9662
H -2.0146 1.2813 -3.9387
C -0.4961 1.3546 -2.4171
H -2.4941 -0.1086 0.5973
C -1.1191 -1.2029 1.6069
C 2.1743 1.9091 2.5969
H 0.4903 -1.1151 -1.9238
H -0.8136 1.7404 0.0812
H -1.7448 0.4388 3.1281
H 2.2011 2.9895 2.6315
H -2.1162 -2.1907 -0.7529
C -0.9284 1.1929 -3.8687

Structure: O[C@H](c1ccccc1)[C@H]1NC[C@H]2CCCS[C@@H]2CS1

40
C15H21NOS2
H 0.3124 -0.5551 -1.0023
C 3.0655 -1.3049 -0.9922
H 3.2675 2.4788 -1.7137
O 3.1381 -0.0626 2.4600
C 3.3300 0.5071 -2.5594
H 3.3913 -1.5716 -3.0937
H 3.0174 -2.3656 -0.7871
C 2.9084 -0.3975 0.0562
H 2.9318 1.6788 0.5959
H -1.2632 1.3249 0.0017
C 1.0909 -1.0435 1.7057
C -1.7474 0.5153 0.5635
H -1.1766 1.1738 2.5138
C 2.6022 -0.8988 1.4516
H -0.5125 -2.0123 -1.5156
H -3.6781 0.1446 1.4304
H 0.9770 -1.4416 2.7156
H 2.4501 0.5828 2.6601
H -4.6696 -0.6101 -0.8665
C 3.2015 1.4179 -1.5171
C -3.9979 1.3680 -0.3114
H -4.7097 0.5541 -2.1905
S -2.5503 -0.3320 -1.9390
H -4.9905 1.6852 0.0163
N 0.4921 0.2610 1.6559
C -1.7649 -0.7201 -0.3419
C -0.9541 0.3269 1.8607
H -2.3642 -1.5012 0.1355
C -0.4002 -1.3170 -0.6824
C 3.2718 -0.8569 -2.2916
H 3.4883 0.8563 -3.5698
H -3.5275 2.2217 -0.8033
C 2.9981 0.9673 -0.2158
S 0.2989 -2.3245 0.6449
C -4.1457 0.2368 -1.3144
H 3.0561 -1.8820 1.5758
H -3.1215 1.7993 1.5992
H 0.7358 0.7132 0.7824
H -1.2793 -0.5768 2.3802
C -3.1719 0.9603 0.9021

Structure: O[C@H](c1ccccc1)[C@H]1NC[C@@H]2CCCS[C@H]2CS1

40
C15H21NOS2
C 2.6426 0.4798 0.8083
H 0.1566 -0.0229 1.8501
H -0.8799 3.3658 -1.4320
C 1.8887 -0.8515 0.8319
H -5.3879 -1.7082 -2.7903
H -0.9841 -0.8065 -0.5253
O -1.6209 2.8380 -1.7532
C -3.6553 0.9302 -1.5504
H 1.9511 -2.7662 1.8014
H 1.9826 0.9820 -1.1878
C -3.2846 -1.3759 -3.0612
H -1.5153 1.3756 0.4407
H 3.5266 -2.0650 1.4919
H 3.5093 0.2947 4.3894
C 2.5991 -1.3263 3.2687
C -0.6989 1.1608 -0.2645
C -4.7316 0.0955 -1.8245
C 2.5128 -1.8300 1.8319
N -0.2282 -0.2019 -0.2340
H 3.0488 -2.1031 3.8915
H -5.7154 0.3498 -1.4556
C 0.3786 -0.6863 1.0098
H -3.7956 1.8390 -0.9827
C -4.5486 -1.0617 -2.5764
H 4.4498 -0.2409 2.9961
H -3.1376 -2.2664 -3.6560
H 2.8521 2.2785 -0.3552
H -0.3878 1.2886 -2.3782
S 0.5993 2.3398 0.2368
H 2.0146 -1.2902 -0.1640
H 3.6835 0.2659 0.5421
H -0.0487 -1.6636 1.2431
C 3.4365 -0.0611 3.3628
S 2.6843 1.2937 2.4354
C -2.3830 0.6176 -2.0306
H -1.2245 -0.7739 -3.1778
C -1.2075 1.4902 -1.6799
C 2.1236 1.4781 -0.2285
H 1.6027 -1.1259 3.6675
C -2.2076 -0.5362 -2.7916

Structure: O[C@H](c1ccccc1)[C@H]1NC[C@@H]2CCCS[C@@H]2CS1

38
C15H20OS2
C 0.8215 0.7524 0.6512
C 0.0504 -0.1685 -0.2954
H 1.6986 4.1033 0.6561
H -2.4931 -4.8254 -3.3310
H 0.8583 -2.2988 -2.4634
H -2.1090 -3.0108 0.5303
H -0.3836 -3.7442 -4.0404
C 1.4566 1.6716 3.1137
C 1.7257 3.0784 1.0328
C -0.5519 -2.5530 -0.8681
H -1.0590 2.0293 -1.8891
C -1.4848 1.9954 -0.8837
H -1.0895 2.7641 1.0758
C 0.1865 -1.6442 0.0822
C -1.7332 -3.1732 -0.4720
H 1.2295 1.6817 4.1788
H -0.5616 3.8164 -0.2391
C 1.4089 3.0735 2.5257
H 0.4228 3.5033 2.7096
H 1.7130 -2.8337 0.2652
C 0.7961 2.2111 0.1803
H -0.2134 -1.7843 1.0913
C -1.9517 -4.1918 -2.6429
C -0.7643 -3.5831 -3.0416
H -3.3528 -4.4611 -1.0395
S 0.2221 0.5853 2.3627
H 0.4886 -0.0496 -1.2928
C -0.0679 -2.7678 -2.1590
H 1.2083 2.2065 -0.8375
O 1.5883 -1.9013 0.0742
S -1.7072 0.2629 -0.4134
C -0.6189 2.7756 0.0927
H 1.8583 0.4053 0.6526
H 2.7508 2.7200 0.8962
H 2.4476 1.2306 2.9847
C -2.4345 -3.9871 -1.3565
H -2.4917 2.4079 -0.9341
H 2.1364 3.7033 3.0436

Structure: O[C@H](c1ccccc1)[C@H]1SCC[C@H]2CCCS[C@H]21

38
C15H20OS2
C 1.1872 1.3480 1.1631
H 2.6399 2.2828 -0.1141
H -3.6299 -1.8132 1.3172
O 0.3826 3.5316 0.4792
H 1.8910 -1.1322 3.3758
H -4.4477 -0.8870 0.0575
H -2.0894 0.3277 -1.4027
C -2.7773 -2.0850 -0.6468
C 2.4659 1.5238 0.6365
C 3.5236 0.7299 1.0669
C -1.2825 -2.2064 -0.3771
H 0.2922 -0.8230 0.0742
H -3.2417 -3.0720 -0.6453
H -1.1440 -2.4877 0.6690
C 1.0862 0.2604 -2.2298
C -0.5062 -0.9057 -0.6638
C 0.1436 -0.9176 -2.0463
H -0.8582 -3.0124 -0.9784
H -2.9474 -1.6682 -1.6411
H -1.5099 2.4314 -0.7187
S 0.2499 1.8627 -2.1041
H 1.8966 0.2073 -1.5044
C 0.9982 0.3952 2.1639
C -0.7252 1.6847 -0.5753
C 0.0176 2.1801 0.6863
S -2.4850 0.2122 0.9298
H 0.7193 -1.8395 -2.1618
C -3.4766 -1.2296 0.4101
C 2.0545 -0.3978 2.5994
H 4.5087 0.8739 0.6451
H -0.7233 2.2023 1.4889
H 4.1429 -0.8533 2.3806
C 3.3195 -0.2392 2.0441
H 1.5220 0.2672 -3.2287
C -1.4170 0.3213 -0.5417
H -0.6251 -0.9105 -2.8251
H 0.8329 3.5732 -0.3728
H 0.0120 0.2647 2.5906

Structure: O[C@H](c1ccccc1)[C@H]1SCC[C@@H]2CCCS[C@H]21